Bond strengths, computed (gas phase, 298.15 K, some bonds left out, ±3 kJ/mol):

CCc1cccc(Nc2nsc(C(C)C)n2)c1:

| bond | radicals formed | bond dissociation enthalpy (kJ/mol) |
| --- | --- | --- |
| C-C | [CH3] + [CH2]c1cccc(Nc2nsc(C(C)C)n2)c1 | 325.2 |
| C-C | [CH2]C + CC(C)c1nc(Nc2c[c]ccc2)ns1 | 427.4 |
| C-N | CCc1c[c]ccc1 + CC(C)c1nc([NH])ns1 | 403.1 |
| C-N | CCc1cccc([NH])c1 + CC(C)c1n[c]ns1 | 404.2 |
| C-C | CCc1cccc(Nc2n[c]sn2)c1 + C[CH]C | 438.7 |
| C-C | C[CH]c1nc(Nc2cccc(CC)c2)ns1 + [CH3] | 322.3 |
| C-H | [CH2]Cc1cccc(Nc2nsc(C(C)C)n2)c1 + [H] | 426.0 |
| C-H | C[CH]c1cccc(Nc2nsc(C(C)C)n2)c1 + [H] | 365.1 |
| C-H | CCc1[c]ccc(Nc2nsc(C(C)C)n2)c1 + [H] | 474.6 |
| C-H | CCc1c[c]cc(Nc2nsc(C(C)C)n2)c1 + [H] | 470.6 |
| C-H | CCc1cc[c]c(Nc2nsc(C(C)C)n2)c1 + [H] | 474.4 |
| N-H | CCc1cccc([N]c2nsc(C(C)C)n2)c1 + [H] | 383.5 |
| C-H | CCc1cccc(Nc2nsc([C](C)C)n2)c1 + [H] | 352.2 |
| C-H | [CH2]C(C)c1nc(Nc2cccc(CC)c2)ns1 + [H] | 430.2 |
| C-H | CCc1[c]c(Nc2nsc(C(C)C)n2)ccc1 + [H] | 473.5 |

CCc1cccc(Oc2c[nH]cc2CCO)n1:

| bond | radicals formed | bond dissociation enthalpy (kJ/mol) |
| --- | --- | --- |
| C-C | [CH3] + [CH2]c1cccc(Oc2c[nH]cc2CCO)n1 | 330.9 |
| C-C | [CH2]C + OCCc1c[nH]cc1Oc1ccc[c]n1 | 423.7 |
| C-O | CCc1ccc[c]n1 + [O]c1c[nH]cc1CCO | 312.2 |
| C-O | CCc1cccc([O])n1 + OCCc1[c]c[nH]c1 | 389.4 |
| C-C | CCc1cccc(Oc2[c]c[nH]c2)n1 + [CH2]CO | 479.9 |
| C-C | [CH2]c1c[nH]cc1Oc1cccc(CC)n1 + [CH2]O | 333.8 |
| C-O | [CH2]Cc1c[nH]cc1Oc1cccc(CC)n1 + [OH] | 410.8 |
| C-H | [CH2]Cc1cccc(Oc2c[nH]cc2CCO)n1 + [H] | 425.5 |
| C-H | C[CH]c1cccc(Oc2c[nH]cc2CCO)n1 + [H] | 384.1 |
| C-H | CCc1[c]ccc(Oc2c[nH]cc2CCO)n1 + [H] | 478.7 |
| C-H | CCc1c[c]cc(Oc2c[nH]cc2CCO)n1 + [H] | 469.8 |
| C-H | CCc1cc[c]c(Oc2c[nH]cc2CCO)n1 + [H] | 481.8 |
| C-H | CCc1cccc(Oc2[c][nH]cc2CCO)n1 + [H] | 505.4 |
| N-H | CCc1cccc(OC2=C[N]C=C2CCO)n1 + [H] | 384.8 |
| C-H | CCc1cccc(Oc2c[nH][c]c2CCO)n1 + [H] | 501.6 |
| C-H | CCc1cccc(Oc2c[nH]cc2[CH]CO)n1 + [H] | 388.0 |
| C-H | CCc1cccc(Oc2c[nH]cc2C[CH]O)n1 + [H] | 396.0 |
| O-H | CCc1cccc(Oc2c[nH]cc2CC[O])n1 + [H] | 448.9 |

CCc1cccc(S(N)(=O)=O)c1NC(=O)c1cnnc2scnc12:

| bond | radicals formed | bond dissociation enthalpy (kJ/mol) |
| --- | --- | --- |
| C-C | [CH3] + [CH2]c1cccc(S(N)(=O)=O)c1NC(=O)c1cnnc2scnc12 | 328.4 |
| C-C | [CH2]C + NS(=O)(=O)c1ccc[c]c1NC(=O)c1cnnc2scnc12 | 430.8 |
| C-S | CCc1ccc[c]c1NC(=O)c1cnnc2scnc12 + N[S](=O)=O | 359.2 |
| N-S | CCc1cccc([S](=O)=O)c1NC(=O)c1cnnc2scnc12 + [NH2] | 333.4 |
| C-N | CCc1[c]c(S(N)(=O)=O)ccc1 + [NH]C(=O)c1cnnc2scnc12 | 493.1 |
| C-C | CCc1cccc(S(N)(=O)=O)c1N[C]=O + [c]1cnnc2scnc12 | 440.9 |
| C-H | [CH2]Cc1cccc(S(N)(=O)=O)c1NC(=O)c1cnnc2scnc12 + [H] | 425.0 |
| C-H | C[CH]c1cccc(S(N)(=O)=O)c1NC(=O)c1cnnc2scnc12 + [H] | 369.0 |
| C-H | CCc1[c]ccc(S(N)(=O)=O)c1NC(=O)c1cnnc2scnc12 + [H] | 472.3 |
| C-H | CCc1c[c]cc(S(N)(=O)=O)c1NC(=O)c1cnnc2scnc12 + [H] | 474.2 |
| C-H | CCc1cc[c]c(S(N)(=O)=O)c1NC(=O)c1cnnc2scnc12 + [H] | 478.3 |
| N-H | CCc1cccc(S([NH])(=O)=O)c1NC(=O)c1cnnc2scnc12 + [H] | 454.1 |
| N-H | CCc1cccc(S(N)(=O)=O)c1[N]C(=O)c1cnnc2scnc12 + [H] | 418.0 |
| C-H | CCc1cccc(S(N)(=O)=O)c1NC(=O)c1[c]nnc2scnc12 + [H] | 469.7 |
| C-H | CCc1cccc(S(N)(=O)=O)c1NC(=O)c1cnnc2s[c]nc12 + [H] | 466.4 |

CCc1cccc2c1CC1SCCCOC21:

| bond | radicals formed | bond dissociation enthalpy (kJ/mol) |
| --- | --- | --- |
| C-C | [CH3] + [CH2]c1cccc2c1CC1SCCCOC21 | 323.4 |
| C-C | [CH2]C + [c]1cccc2c1CC1SCCCOC21 | 429.7 |
| C-H | [CH2]Cc1cccc2c1CC1SCCCOC21 + [H] | 424.4 |
| C-H | C[CH]c1cccc2c1CC1SCCCOC21 + [H] | 367.8 |
| C-H | CCc1[c]ccc2c1CC1SCCCOC21 + [H] | 470.1 |
| C-H | CCc1c[c]cc2c1CC1SCCCOC21 + [H] | 471.0 |
| C-H | CCc1cc[c]c2c1CC1SCCCOC21 + [H] | 473.8 |
| C-H | CCc1cccc2c1[CH]C1SCCCOC21 + [H] | 376.7 |
| C-H | CCc1cccc2c1C[C]1SCCCOC12 + [H] | 381.0 |
| C-H | CCc1cccc2c1CC1S[CH]CCOC21 + [H] | 379.3 |
| C-H | CCc1cccc2c1CC1SC[CH]COC21 + [H] | 400.0 |
| C-H | CCc1cccc2c1CC1SCC[CH]OC21 + [H] | 393.0 |
| C-H | CCc1cccc2c1CC1SCCCO[C]21 + [H] | 342.9 |

CCc1cccc2c1NCCC2NCc1cnon1:

| bond | radicals formed | bond dissociation enthalpy (kJ/mol) |
| --- | --- | --- |
| C-C | [CH3] + [CH2]c1cccc2c1NCCC2NCc1cnon1 | 318.4 |
| C-C | [CH2]C + [c]1cccc2c1NCCC2NCc1cnon1 | 427.3 |
| C-N | CCc1cccc2c1NCC[CH]2 + [NH]Cc1cnon1 | 293.3 |
| C-N | CCc1cccc2c1NCCC2[NH] + [CH2]c1cnon1 | 305.3 |
| C-C | [CH2]NC1CCNc2c(CC)cccc21 + [c]1cnon1 | 438.0 |
| C-H | [CH2]Cc1cccc2c1NCCC2NCc1cnon1 + [H] | 420.5 |
| C-H | C[CH]c1cccc2c1NCCC2NCc1cnon1 + [H] | 363.2 |
| C-H | CCc1[c]ccc2c1NCCC2NCc1cnon1 + [H] | 467.7 |
| C-H | CCc1c[c]cc2c1NCCC2NCc1cnon1 + [H] | 475.5 |
| C-H | CCc1cc[c]c2c1NCCC2NCc1cnon1 + [H] | 467.9 |
| N-H | CCc1cccc2c1[N]CCC2NCc1cnon1 + [H] | 357.9 |
| C-H | CCc1cccc2c1N[CH]CC2NCc1cnon1 + [H] | 372.5 |
| C-H | CCc1cccc2c1NC[CH]C2NCc1cnon1 + [H] | 418.0 |
| C-H | CCc1cccc2c1NCC[C]2NCc1cnon1 + [H] | 339.7 |
| N-H | CCc1cccc2c1NCCC2[N]Cc1cnon1 + [H] | 394.3 |
| C-H | CCc1cccc2c1NCCC2N[CH]c1cnon1 + [H] | 332.8 |
| C-H | CCc1cccc2c1NCCC2NCc1[c]non1 + [H] | 496.9 |

CCc1ccccc1C#CCC(=O)Nc1nnn[nH]1:

| bond | radicals formed | bond dissociation enthalpy (kJ/mol) |
| --- | --- | --- |
| C-C | [CH3] + [CH2]c1ccccc1C#CCC(=O)Nc1nnn[nH]1 | 324.5 |
| C-C | [CH2]C + O=C(CC#Cc1[c]cccc1)Nc1nnn[nH]1 | 437.4 |
| C-C | CCc1[c]cccc1 + [C]#CCC(=O)Nc1nnn[nH]1 | 595.6 |
| C-C | [C]#Cc1ccccc1CC + [CH2]C(=O)Nc1nnn[nH]1 | 496.4 |
| C-C | [CH2]C#Cc1ccccc1CC + O=[C]Nc1nnn[nH]1 | 331.5 |
| C-N | CCc1ccccc1C#CC[C]=O + [NH]c1nnn[nH]1 | 384.1 |
| C-N | CCc1ccccc1C#CCC([NH])=O + [c]1nnn[nH]1 | 527.7 |
| C-H | [CH2]Cc1ccccc1C#CCC(=O)Nc1nnn[nH]1 + [H] | 426.7 |
| C-H | C[CH]c1ccccc1C#CCC(=O)Nc1nnn[nH]1 + [H] | 365.7 |
| C-H | CCc1[c]cccc1C#CCC(=O)Nc1nnn[nH]1 + [H] | 472.3 |
| C-H | CCc1c[c]ccc1C#CCC(=O)Nc1nnn[nH]1 + [H] | 472.3 |
| C-H | CCc1cc[c]cc1C#CCC(=O)Nc1nnn[nH]1 + [H] | 474.0 |
| C-H | CCc1ccc[c]c1C#CCC(=O)Nc1nnn[nH]1 + [H] | 475.5 |
| C-H | CCc1ccccc1C#C[CH]C(=O)Nc1nnn[nH]1 + [H] | 342.9 |
| N-H | CCc1ccccc1C#CCC(=O)[N]c1nnn[nH]1 + [H] | 443.4 |
| N-H | CCc1ccccc1C#CCC(=O)NC1=NN=N[N]1 + [H] | 446.0 |

CCc1cccnc1NO:

| bond | radicals formed | bond dissociation enthalpy (kJ/mol) |
| --- | --- | --- |
| C-C | [CH3] + [CH2]c1cccnc1NO | 321.3 |
| C-C | [CH2]C + ONc1[c]cccn1 | 433.5 |
| C-N | CCc1[c]nccc1 + [NH]O | 351.4 |
| N-O | CCc1cccnc1[NH] + [OH] | 219.2 |
| C-H | [CH2]Cc1cccnc1NO + [H] | 420.6 |
| C-H | C[CH]c1cccnc1NO + [H] | 362.4 |
| C-H | CCc1[c]ccnc1NO + [H] | 468.6 |
| C-H | CCc1c[c]cnc1NO + [H] | 479.5 |
| C-H | CCc1cc[c]nc1NO + [H] | 457.4 |
| N-H | CCc1cccnc1[N]O + [H] | 310.1 |
| O-H | CCc1cccnc1N[O] + [H] | 306.3 |